Bond lengths and angles, calculated (gas phase, atoms numbered as in the SMILES, hydrogens last)

**C=CCN/C=C\Br**

bond: length (Å)
C1=C2: 1.331
C2-C3: 1.504
C3-N4: 1.446
N4-C5: 1.373
C5=C6: 1.337
C6-Br7: 1.886
C1-H8: 1.082
C1-H9: 1.080
C2-H10: 1.085
C3-H11: 1.091
C3-H12: 1.093
N4-H13: 1.009
C5-H14: 1.083
C6-H15: 1.074

angle: value (degrees)
C1-C2-C3: 125.0
C2-C3-N4: 115.7
C3-N4-C5: 119.1
N4-C5-C6: 126.7
C5-C6-Br7: 120.9

**C=CCN/C=C/C**

bond: length (Å)
C1=C2: 1.332
C2-C3: 1.494
C3-N4: 1.449
N4-C5: 1.392
C5=C6: 1.339
C6-C7: 1.497
C1-H8: 1.082
C1-H9: 1.080
C2-H10: 1.084
C3-H11: 1.098
C3-H12: 1.093
N4-H13: 1.008
C5-H14: 1.084
C6-H15: 1.083
C7-H16: 1.091
C7-H17: 1.090
C7-H18: 1.091

angle: value (degrees)
C1-C2-C3: 123.7
C2-C3-N4: 110.1
C3-N4-C5: 118.2
N4-C5-C6: 126.8
C5-C6-C7: 122.6

**C=CCN/C=C\C**

bond: length (Å)
C1=C2: 1.331
C2-C3: 1.505
C3-N4: 1.446
N4-C5: 1.389
C5=C6: 1.339
C6-C7: 1.500
C1-H8: 1.080
C1-H9: 1.081
C2-H10: 1.085
C3-H11: 1.093
C3-H12: 1.092
N4-H13: 1.008
C5-H14: 1.083
C6-H15: 1.079
C7-H16: 1.094
C7-H17: 1.093
C7-H18: 1.087

angle: value (degrees)
C1-C2-C3: 125.0
C2-C3-N4: 116.2
C3-N4-C5: 118.4
N4-C5-C6: 125.3
C5-C6-C7: 123.2